Proton affinities, calculated (isolated molecules, 298.15 K, from a machine-learned potential, ±0.02 eV)

COC(CB(O)O)=NCCO:

| ion formed | atom | proton affinity (eV) |
| --- | --- | --- |
| COC(CB(O)O)=[NH+]CCO | N | 10.123 |

CC(=O)CC1C=C1:

| ion formed | atom | proton affinity (eV) |
| --- | --- | --- |
| CC(=[OH+])CC1C=C1 | O | 8.736 |

N#Cc1csc(Br)n1:

| ion formed | atom | proton affinity (eV) |
| --- | --- | --- |
| N#Cc1csc(Br)[nH+]1 | N | 8.641 |
| [NH+]#Cc1csc(Br)n1 | N | 8.169 |